**Electron affinities of radicals (calculated, gas phase, 298.15 K, ±2 kJ/mol)**

radical: anion, electron affinity (kJ/mol)
O=C[CH]Oc1cccc(C(=O)O)c1: O=C[CH-]Oc1cccc(C(=O)O)c1, 208
[CH2]C(=O)Oc1ccnc(N)n1: [CH2-]C(=O)Oc1ccnc(N)n1, 241
CC(=O)Oc1ccnc([NH])n1: CC(=O)Oc1ccnc([NH-])n1, 275
CC(C)C1=Nc2ccc(-c3ccccc3)cc2[N]1: CC(C)c1nc2ccc(-c3ccccc3)cc2[n-]1, 303
[O]C(=O)c1cccc(OCC=O)c1: O=CCOc1cccc(C(=O)[O-])c1, 370